Electron affinities of radicals (calculated, gas phase, 298.15 K, from a machine-learned potential, ±0.02 eV)

radical	anion	electron affinity (eV)
COC(=O)[CH]C(O)CBr	COC(=O)[CH-]C(O)CBr	2.377
COC(=O)CC([O])CBr	COC(=O)CC([O-])CBr	2.770
COC(=O)[CH]C(O)CC(=O)OC	COC(=O)[CH-]C(O)CC(=O)OC	2.120
COC(=O)CC([O])CC(=O)OC	COC(=O)CC([O-])CC(=O)OC	2.523
COC(=O)[CH]C(O)CC(C)(C)C	COC(=O)[CH-]C(O)CC(C)(C)C	2.034
COC(=O)CC([O])CC(C)(C)C	COC(=O)CC([O-])CC(C)(C)C	2.404